Bond lengths and angles of C=C(CCO)CO/C=C\c1ccc(C)cc1, computed (gas phase, atoms numbered as in the SMILES, hydrogens last)

| bond | length (Å) |
| --- | --- |
| C1=C2 | 1.334 |
| C2-C3 | 1.506 |
| C3-C4 | 1.530 |
| C4-O5 | 1.416 |
| C2-C6 | 1.502 |
| C6-O7 | 1.429 |
| O7-C8 | 1.358 |
| C8=C9 | 1.339 |
| C9-C10 | 1.463 |
| C10:C11 | 1.400 |
| C11:C12 | 1.388 |
| C12:C13 | 1.394 |
| C13-C14 | 1.502 |
| C13:C15 | 1.395 |
| C15:C16 | 1.391 |
| C16:C10 | 1.402 |

| angle | value (degrees) |
| --- | --- |
| C1-C2-C3 | 123.0 |
| C1-C2-C6 | 120.6 |
| C3-C2-C6 | 116.4 |
| C2-C3-C4 | 111.1 |
| C3-C4-O5 | 112.2 |
| C2-C6-O7 | 111.7 |
| C6-O7-C8 | 114.6 |
| O7-C8-C9 | 123.4 |
| C8-C9-C10 | 128.0 |
| C9-C10-C11 | 118.3 |
| C9-C10-C16 | 124.1 |
| C11-C10-C16 | 117.6 |
| C10-C11-C12 | 121.4 |
| C11-C12-C13 | 121.0 |